# Electron affinities of radicals, calculated (gas phase, 298.15 K, ±2 kJ/mol)

radical: anion, electron affinity (kJ/mol)
- C#CCS(=O)(=O)N[CH]S(C)(=O)=O: C#CCS(=O)(=O)N[CH-]S(C)(=O)=O, 241
- C#C[CH]S(=O)(=O)NC[N+](=O)[O-]: C#C[CH-]S(=O)(=O)NC[N+](=O)[O-], 262
- C#C[CH]S(=O)(=O)NCS(C)(=O)=O: C#C[CH-]S(=O)(=O)NCS(C)(=O)=O, 279
- C#CCS(=O)(=O)NCS([CH2])(=O)=O: C#CCS(=O)(=O)NCS([CH2-])(=O)=O, 281
- C#CCS(=O)(=O)[N]CS(C)(=O)=O: C#CCS(=O)(=O)[N-]CS(C)(=O)=O, 388
- [C]#CCS(=O)(=O)NC[N+](=O)[O-]: [C-]#CCS(=O)(=O)NC[N+](=O)[O-], 388
- [C]#CCS(=O)(=O)NCS(C)(=O)=O: [C-]#CCS(=O)(=O)NCS(C)(=O)=O, 392
- C#CCS(=O)(=O)[N]C[N+](=O)[O-]: C#CCS(=O)(=O)[N-]C[N+](=O)[O-], 397